Vibrations of O=C[C@@H]1CCC=C1C(F)(F)F, C7H7F3O (computed, gas phase, harmonic)

Harmonic vibrations (cm^-1): 36, 66, 87, 161, 172, 260, 290, 322, 354, 413, 513, 570, 603, 656, 726, 755, 777, 837, 869, 924, 933, 988, 1026, 1052, 1070, 1093, 1165, 1182, 1204, 1229, 1267, 1297, 1317, 1344, 1355, 1391, 1423, 1481, 1498, 1708, 1774, 2968, 3048, 3050, 3076, 3101, 3142, 3218
Zero-point energy: 82.6 kcal/mol
Entropy at 298.15 K (vibrations below 60 cm^-1 counted as 60): 415.3 J/(mol K)
Rotational constants (GHz): 1.752, 0.857, 0.704